Calculated positions (Å) and forces (kJ/mol/Å, ±0.9), a distorted molecule. Atoms in the order of the SMILES, hydrogens last

# ClC[C@H]1C[C@@H]1Cl

Energy above the relaxed shape: 32.2 kJ/mol

atom x y z Fx Fy Fz
Cl1 2.002 -0.429 -1.908 -1.1 0.7 3.5
C2 0.319 -0.047 -1.431 -22.7 -13.8 -22.2
C3 0.039 -0.515 -0.041 -17.7 -17.4 -120.5
C4 0.431 0.385 1.038 154.9 -281.1 465.7
C5 -0.983 0.232 0.759 -114.3 42.5 -63.2
Cl6 -2.067 -0.669 1.797 15.8 8.5 8.4
H7 0.213 1.032 -1.511 -1.0 -0.5 0.5
H8 -0.326 -0.527 -2.160 2.2 -0.1 -6.3
H9 0.066 -1.585 0.111 14.0 7.8 10.6
H10 0.777 -0.176 2.024 -66.3 123.8 -204.3
H11 0.964 1.267 0.918 56.2 143.0 -59.2
H12 -1.471 1.086 0.314 -19.8 -13.4 -13.2